Calculated bond strengths (isolated molecules, 298.15 K, machine-learned potential, ±0.02 eV):

CCOc1nnnn1C

| bond | radicals formed | bond dissociation enthalpy (eV) |
| --- | --- | --- |
| C-O | CC[O] + Cn1[c]nnn1 | 4.923 |
| C-H | [CH2]COc1nnnn1C + [H] (hydrogen atom) | 4.468 |
| C-H | C[CH]Oc1nnnn1C + [H] (hydrogen atom) | 4.282 |
| C-H | [CH2]n1nnnc1OCC + [H] (hydrogen atom) | 4.167 |
| C-C | [CH3] (methyl radical) + [CH2]Oc1nnnn1C | 3.982 |
| C-N | CCOC1=NN=N[N]1 + [CH3] (methyl radical) | 3.814 |
| C-O | [CH2]C (ethyl radical) + Cn1nnnc1[O] | 3.017 |

C=CC(=O)OCC(C)C

| bond | radicals formed | bond dissociation enthalpy (eV) |
| --- | --- | --- |
| C-H | [CH]=CC(=O)OCC(C)C + [H] (hydrogen atom) | 4.868 |
| C-H | C=[C]C(=O)OCC(C)C + [H] (hydrogen atom) | 4.860 |
| C-C | [CH]=C (vinyl radical) + CC(C)CO[C]=O | 4.529 |
| C-H | [CH2]C(C)COC(=O)C=C + [H] (hydrogen atom) | 4.418 |
| C-O | C=C[C]=O + CC(C)C[O] | 4.321 |
| C-H | C=CC(=O)O[CH]C(C)C + [H] (hydrogen atom) | 4.251 |
| C-H | C=CC(=O)OC[C](C)C + [H] (hydrogen atom) | 4.230 |
| C-O | C=CC([O])=O + [CH2]C(C)C | 3.928 |
| C-C | C=CC(=O)OC[CH]C + [CH3] (methyl radical) | 3.870 |
| C-C | [CH2]OC(=O)C=C + C[CH]C (isopropyl radical) | 3.818 |

NCCC=S

| bond | radicals formed | bond dissociation enthalpy (eV) |
| --- | --- | --- |
| N-H | [NH]CCC=S + [H] (hydrogen atom) | 4.337 |
| C-H | NCC[C]=S + [H] (hydrogen atom) | 3.964 |
| C-H | N[CH]CC=S + [H] (hydrogen atom) | 3.808 |
| C-N | [NH2] (amino radical) + [CH2]CC=S | 3.734 |
| C-C | [CH2]CN + [CH]=S | 3.708 |
| C-H | NC[CH]C=S + [H] (hydrogen atom) | 3.441 |
| C-C | [CH2]N + [CH2]C=S | 2.729 |

O=CC1COCO1

| bond | radicals formed | bond dissociation enthalpy (eV) |
| --- | --- | --- |
| C-H | O=CC1[CH]OCO1 + [H] (hydrogen atom) | 4.146 |
| C-H | O=CC1CO[CH]O1 + [H] (hydrogen atom) | 4.093 |
| C-H | O=[C]C1COCO1 + [H] (hydrogen atom) | 3.911 |
| C-H | O=C[C]1COCO1 + [H] (hydrogen atom) | 3.518 |
| C-C | [CH]=O (formyl radical) + [CH]1COCO1 | 3.402 |

CC(CC=O)P(C)C

| bond | radicals formed | bond dissociation enthalpy (eV) |
| --- | --- | --- |
| C-H | [CH2]C(CC=O)P(C)C + [H] (hydrogen atom) | 4.353 |
| C-H | [CH2]P(C)C(C)CC=O + [H] (hydrogen atom) | 4.209 |
| C-H | C[C](CC=O)P(C)C + [H] (hydrogen atom) | 4.064 |
| C-H | CC(C[C]=O)P(C)C + [H] (hydrogen atom) | 3.860 |
| C-H | CC([CH]C=O)P(C)C + [H] (hydrogen atom) | 3.817 |
| C-C | [CH3] (methyl radical) + CP(C)[CH]CC=O | 3.638 |
| C-C | [CH2]C(C)P(C)C + [CH]=O (formyl radical) | 3.555 |
| C-C | C[CH]P(C)C + [CH2]C=O | 3.341 |
| C-P | C[P]C(C)CC=O + [CH3] (methyl radical) | 3.228 |
| C-P | C[CH]CC=O + C[P]C | 3.046 |

CC(=O)COCC(=O)O

| bond | radicals formed | bond dissociation enthalpy (eV) |
| --- | --- | --- |
| O-H | CC(=O)COCC([O])=O + [H] (hydrogen atom) | 4.817 |
| C-O | CC(=O)COC[C]=O + [OH] (hydroxyl radical) | 4.717 |
| C-H | [CH2]C(=O)COCC(=O)O + [H] (hydrogen atom) | 4.160 |
| C-C | [CH2]OCC(C)=O + O=[C]O | 3.796 |
| C-H | CC(=O)CO[CH]C(=O)O + [H] (hydrogen atom) | 3.760 |
| C-H | CC(=O)[CH]OCC(=O)O + [H] (hydrogen atom) | 3.731 |
| C-C | [CH3] (methyl radical) + O=[C]COCC(=O)O | 3.669 |
| C-C | C[C]=O (acetyl radical) + [CH2]OCC(=O)O | 3.476 |
| C-O | [CH2]C(C)=O + [O]CC(=O)O | 3.454 |
| C-O | CC(=O)C[O] + [CH2]C(=O)O | 3.408 |

C=CCC(N)(N)O

| bond | radicals formed | bond dissociation enthalpy (eV) |
| --- | --- | --- |
| C-H | [CH]=CCC(N)(N)O + [H] (hydrogen atom) | 4.816 |
| C-H | C=[C]CC(N)(N)O + [H] (hydrogen atom) | 4.723 |
| O-H | C=CCC(N)(N)[O] + [H] (hydrogen atom) | 4.671 |
| N-H | C=CCC([NH])(N)O + [H] (hydrogen atom) | 4.484 |
| C-C | [CH]=C (vinyl radical) + [CH2]C(N)(N)O | 4.438 |
| C-O | C=CC[C](N)N + [OH] (hydroxyl radical) | 4.286 |
| C-H | C=C[CH]C(N)(N)O + [H] (hydrogen atom) | 3.932 |
| C-N | C=CC[C](N)O + [NH2] (amino radical) | 3.903 |
| C-C | [CH2]C=C (allyl radical) + N[C](N)O | 3.176 |

CP(C)C1CS1

| bond | radicals formed | bond dissociation enthalpy (eV) |
| --- | --- | --- |
| C-H | CP(C)C1[CH]S1 + [H] (hydrogen atom) | 4.376 |
| C-H | [CH2]P(C)C1CS1 + [H] (hydrogen atom) | 4.280 |
| C-H | CP(C)[C]1CS1 + [H] (hydrogen atom) | 4.136 |
| C-P | C[P]C + [CH]1CS1 | 3.297 |
| C-P | [CH3] (methyl radical) + C[P]C1CS1 | 3.206 |